**Calculated electron affinities of radicals (isolated molecules, 298.15 K, machine-learned potential, ±0.5 kcal/mol)**

radical: anion; electron affinity (kcal/mol)
- C[CH]C(=O)C(=O)N(C)C: C[CH-]C(=O)C(=O)N(C)C; 47.0
- CN(C)C(=O)C([NH])=O: CN(C)C(=O)C([NH-])=O; 74.3